Computed isomers of C14H16N2O (isolated molecules, 298.15 K, ±0.03 eV)

isomer                             enthalpy above the lowest of these (eV)
C=C[C@@H](N/C=C\COC)c1ccc(C#N)cc1  2.623
c1cc2c(c(CCc3cnno3)c1)CCCC2        1.854
N#Cc1ccc(CN(C=O)CC2CCC2)cc1        1.394
C=C(C)CN(C)C(=O)Cc1ccc(C#N)cc1     0.997
CC(=O)Nc1cccc2nccc(C(C)C)c12       0.000